**Bonds broken and formed (computed, gas phase, 298.15 K, bond dissociation enthalpies in kJ/mol, machine-learned potential, ±2 kJ/mol)**

NCC1CCCC(Cl)O1 + CCl → CCN + ClC1CCCC(Cl)O1: ΔH 6.9 kJ/mol
  broken: C-C in NCC1CCCC(Cl)O1 349.1, C-Cl in CCl 349.7
  formed: C-C in CCN 345.1, C-Cl in ClC1CCCC(Cl)O1 346.8

NCC1CCCC(F)O1 + CCl → CCN + FC1CCCC(Cl)O1: ΔH 5.0 kJ/mol
  broken: C-C in NCC1CCCC(F)O1 348.2, C-Cl in CCl 349.7
  formed: C-C in CCN 345.1, C-Cl in FC1CCCC(Cl)O1 347.8